**Conformers (computed, isolated molecules, atoms numbered as in the SMILES, hydrogens last, ±0.1 kcal/mol)**

**O=C(O)CC(=S)Cc1ccc(F)cc1**

| conformer | shape | ΔE (kcal/mol) |
| --- | --- | --- |
| 1 | O1-C2-O3-H15 1°; O1-C2-C4-C5 -1°; C2-C4-C5-S6 -125°; C4-C5-C7-C8 47°; C5-C7-C8-C9 71° | 0.00 |
| 2 | O1-C2-O3-H15 0°; O1-C2-C4-C5 5°; C2-C4-C5-S6 123°; C4-C5-C7-C8 -51°; C5-C7-C8-C9 -71° | 0.00 |
| 3 | O1-C2-O3-H15 0°; O1-C2-C4-C5 -12°; C2-C4-C5-S6 -122°; C4-C5-C7-C8 51°; C5-C7-C8-C9 71° | 0.01 |
| 4 | O1-C2-O3-H15 0°; O1-C2-C4-C5 -63°; C2-C4-C5-S6 -115°; C4-C5-C7-C8 63°; C5-C7-C8-C9 -102° | 0.21 |
| 5 | O1-C2-O3-H15 0°; O1-C2-C4-C5 18°; C2-C4-C5-S6 -87°; C4-C5-C7-C8 -55°; C5-C7-C8-C9 105° | 1.69 |

**O=C(O)CC(=S)Cc1ccccc1**

| conformer | shape | ΔE (kcal/mol) |
| --- | --- | --- |
| 1 | O1-C2-O3-H14 0°; O1-C2-C4-C5 -2°; C2-C4-C5-S6 -123°; C4-C5-C7-C8 50°; C5-C7-C8-C9 71° | 0.00 |
| 2 | O1-C2-O3-H14 0°; O1-C2-C4-C5 -9°; C2-C4-C5-S6 -122°; C4-C5-C7-C8 50°; C5-C7-C8-C9 72° | 0.00 |
| 3 | O1-C2-O3-H14 0°; O1-C2-C4-C5 -11°; C2-C4-C5-S6 -121°; C4-C5-C7-C8 52°; C5-C7-C8-C9 -105° | 0.02 |
| 4 | O1-C2-O3-H14 0°; O1-C2-C4-C5 -66°; C2-C4-C5-S6 -114°; C4-C5-C7-C8 62°; C5-C7-C8-C9 76° | 0.32 |